**Conformers of OCC[C@@H]1CCCc2ncccc21, computed (isolated molecules, atoms numbered as in the SMILES, hydrogens last, machine-learned potential, ±0.004 eV)**

| conformer | shape | relative energy (eV) |
| --- | --- | --- |
| 1 | H14-O1-C2-C3 171°; O1-C2-C3-C4 57°; C2-C3-C4-C5 -176° | 0.000 |
| 2 | H14-O1-C2-C3 179°; O1-C2-C3-C4 -59°; C2-C3-C4-C5 -67° | 0.018 |
| 3 | H14-O1-C2-C3 176°; O1-C2-C3-C4 -65°; C2-C3-C4-C5 -76° | 0.020 |
| 4 | H14-O1-C2-C3 176°; O1-C2-C3-C4 81°; C2-C3-C4-C5 -60° | 0.069 |
| 5 | H14-O1-C2-C3 175°; O1-C2-C3-C4 174°; C2-C3-C4-C5 -169° | 0.070 |